**Heats of reaction, computed (isolated molecules, 298.15 K, ±2 kJ/mol)**

| reaction | type | ΔH (kJ/mol) |
| --- | --- | --- |
| O=C(CS)OCBr + C -> CCS + O=COCBr | exchange of groups with methane | 39 |
| O=C(CS)OCBr + Cl -> O=C(CS)OCCl + Br | exchange of bromine for chlorine | 6 |